Calculated tautomers (gas phase, 298.15 K, ±0.7 kcal/mol)

tautomer A,tautomer B,ΔH (A to B) (kcal/mol),ΔG (A to B) (kcal/mol),B at equilibrium (%)
N=C(O)c1cccc(C(=O)C=C(O)O)c1,NC(=O)c1cccc(C(=O)CC(=O)O)c1,-15.2,-16.3,>99
NC(=O)c1cccc(C(=O)C=C(O)O)c1,NC(=O)c1cccc(C(=O)CC(=O)O)c1,-3.5,-4.3,>99
N=C(O)c1cccc(C(=O)CC(=O)O)c1,NC(=O)c1cccc(C(=O)CC(=O)O)c1,-11.7,-12.1,>99
N=C(O)c1cccc(C(O)=CC(=O)O)c1,NC(=O)c1cccc(C(=O)CC(=O)O)c1,-8.7,-9.7,>99
C=C(O)OCOC(=O)c1cccc(F)c1,CC(=O)OCOC(=O)c1cccc(F)c1,-25.5,-26.1,>99
C=C(O)SCc1ccncc1,CC(=O)SCc1ccncc1,-20.8,-21.4,>99